# Calculated conformers (isolated molecules, atoms numbered as in the SMILES, hydrogens last, from a machine-learned potential, ±0.4 kJ/mol)

## CS(=O)(=O)[C@H]1OC[C@@H](OCS(N)(=O)=O)C[C@@H]1OCc1nnsn1

conformer: shape | energy above the lowest (kJ/mol)
- 1: C1-S2-C5-O6 160°; C7-C8-O9-C10 -41°; C8-O9-C10-S11 170°; O9-C10-S11-N12 -54°; C10-S11-N12-H33 76°; S2 on C5 equatorial; O9 on C8 axial; O17 on C16 equatorial | 0.0
- 2: C1-S2-C5-O6 56°; C7-C8-O9-C10 -172°; C8-O9-C10-S11 89°; O9-C10-S11-N12 -53°; C10-S11-N12-H33 78°; S2 on C5 axial; O9 on C8 equatorial; O17 on C16 axial; hydrogen bond N12-H···N23 2.26 Å | 1.2
- 3: C1-S2-C5-O6 52°; C7-C8-O9-C10 -148°; C8-O9-C10-S11 90°; O9-C10-S11-N12 65°; C10-S11-N12-H33 118°; S2 on C5 axial; O9 on C8 equatorial; O17 on C16 axial | 3.8
- 4: C1-S2-C5-O6 53°; C7-C8-O9-C10 -162°; C8-O9-C10-S11 -115°; O9-C10-S11-N12 -57°; C10-S11-N12-H33 107°; S2 on C5 axial; O9 on C8 equatorial; O17 on C16 axial | 8.1
- 5: C1-S2-C5-O6 54°; C7-C8-O9-C10 -154°; C8-O9-C10-S11 89°; O9-C10-S11-N12 65°; C10-S11-N12-H33 -110° | 11.9

## OC[C@H](CCCl)c1ccncc1

- 1: H13-O1-C2-C3 -61°; O1-C2-C3-C4 -175°; C2-C3-C4-C5 179°; C3-C4-C5-Cl6 -62°; C2-C3-C7-C8 -119° | 0.0
- 2: H13-O1-C2-C3 -176°; O1-C2-C3-C4 -61°; C2-C3-C4-C5 180°; C3-C4-C5-Cl6 -62°; C2-C3-C7-C8 62° | 2.8
- 3: H13-O1-C2-C3 72°; O1-C2-C3-C4 56°; C2-C3-C4-C5 56°; C3-C4-C5-Cl6 57°; C2-C3-C7-C8 -96° | 2.9
- 4: H13-O1-C2-C3 62°; O1-C2-C3-C4 -180°; C2-C3-C4-C5 176°; C3-C4-C5-Cl6 -63°; C2-C3-C7-C8 55° | 5.0
- 5: H13-O1-C2-C3 75°; O1-C2-C3-C4 -66°; C2-C3-C4-C5 179°; C3-C4-C5-Cl6 -63°; C2-C3-C7-C8 60° | 5.9

## C=CCC[C@H](CC=C)N=O

- 1: C1-C2-C3-C4 -116°; C2-C3-C4-C5 67°; C3-C4-C5-C6 -175°; C4-C5-C6-C7 68°; C5-C6-C7-C8 -118° | 0.0
- 2: C1-C2-C3-C4 118°; C2-C3-C4-C5 176°; C3-C4-C5-C6 -176°; C4-C5-C6-C7 69°; C5-C6-C7-C8 -117° | 1.1
- 3: C1-C2-C3-C4 0°; C2-C3-C4-C5 179°; C3-C4-C5-C6 -176°; C4-C5-C6-C7 68°; C5-C6-C7-C8 -117° | 1.7
- 4: C1-C2-C3-C4 -118°; C2-C3-C4-C5 179°; C3-C4-C5-C6 -178°; C4-C5-C6-C7 176°; C5-C6-C7-C8 -118° | 1.8
- 5: C1-C2-C3-C4 8°; C2-C3-C4-C5 72°; C3-C4-C5-C6 -169°; C4-C5-C6-C7 71°; C5-C6-C7-C8 -115° | 2.8

## CN[C@]12CCNC[C@H]1CC[C@@H](C(C)C)O2

- 1: C1-N2-C3-C4 -169°; C10-C11-C12-C13 -178° | 0.0
- 2: C1-N2-C3-C4 -169°; C10-C11-C12-C13 -179° | 1.6
- 3: C1-N2-C3-C4 -46°; C10-C11-C12-C13 180° | 1.7
- 4: C1-N2-C3-C4 -72°; C10-C11-C12-C13 -179° | 6.3
- 5: C1-N2-C3-C4 -73°; C10-C11-C12-C13 65° | 7.0